Conformers of OB(O)[C@@H]1CO[C@@H]2CC[C@H]21, computed (gas phase, atoms numbered as in the SMILES, hydrogens last, machine-learned potential, ±0.004 eV)

conformer: shape | relative energy (eV)
1: H11-O1-B2-O3 -180°; O1-B2-O3-H12 -1°; O1-B2-C4-C5 -139° | 0.000
2: H11-O1-B2-O3 -2°; O1-B2-O3-H12 1°; O1-B2-C4-C5 44° | 0.113
3: H11-O1-B2-O3 180°; O1-B2-O3-H12 179°; O1-B2-C4-C5 -31° | 0.125